**Reaction enthalpies from bond strengths (calculated, isolated molecules, 298.15 K, bond dissociation enthalpies in kJ/mol, from a machine-learned potential, ±2 kJ/mol)**

COC(=O)c1cc(-c2ccccc2)[nH]n1 + Cl → COC(=O)c1n[nH]c(-c2ccccc2)c1Cl + [H][H]: ΔH 86 kJ/mol
  broken: C-H in COC(=O)c1cc(-c2ccccc2)[nH]n1 510, Cl-H in Cl 431
  formed: C-Cl in COC(=O)c1n[nH]c(-c2ccccc2)c1Cl 420, H-H in [H][H] 435

[N-]=[N+]=Cc1ccco1 + Cl → Clc1ccco1 + C=[N+]=[N-]: ΔH 60 kJ/mol
  broken: C-C in [N-]=[N+]=Cc1ccco1 463, Cl-H in Cl 431
  formed: C-Cl in Clc1ccco1 423, C-H in C=[N+]=[N-] 411